# Computed bonds broken and formed (gas phase, 298.15 K, bond dissociation enthalpies in kJ/mol, machine-learned potential, ±2 kJ/mol)

C=CN1CCC(C(C)(C)C)CC1 + CCl -> C=CN1CCC(C)CC1 + CC(C)(C)Cl
Broken: C-C in C=CN1CCC(C(C)(C)C)CC1 352, C-Cl in CCl 350
Formed: C-C in C=CN1CCC(C)CC1 376, C-Cl in CC(C)(C)Cl 357
ΔH = 702 - 733 = -31 kJ/mol

C=C(O)Cc1ccc(N)cc1 + OO -> Nc1ccc(CC(O)=CO)cc1 + O
Broken: C-H in C=C(O)Cc1ccc(N)cc1 475, O-O in OO 210
Formed: C-O in Nc1ccc(CC(O)=CO)cc1 460, H-O in O 496
ΔH = 685 - 956 = -271 kJ/mol

CC(=O)CC(O)C(F)(F)F + S -> CC(=O)S + CC(O)C(F)(F)F
Broken: C-C in CC(=O)CC(O)C(F)(F)F 360, S-H in S 380
Formed: C-S in CC(=O)S 310, C-H in CC(O)C(F)(F)F 434
ΔH = 740 - 744 = -4 kJ/mol